# Isomers (calculated, isolated molecules, 298.15 K, ±0.2 kcal/mol)

## C10H20N2O3S

isomer: relative enthalpy (kcal/mol)
CCO[C@@H]1[C@@H]2CC[C@@H]2CCN[C@@H]1S(N)(=O)=O: 0.8
CCO[C@@H]1[C@@H]2CC[C@H]2CCN[C@@H]1S(N)(=O)=O: 1.5
CCO[C@@H]1[C@@H]2CC[C@@H]2CCN[C@H]1S(N)(=O)=O: 3.2
CCO[C@@H]1[C@H]2CC[C@@H]2CCN[C@@H]1S(N)(=O)=O: 0.0

## C4H5NO2

N#C/C=C/OCO: 0.4
N#C/C=C\OCO: 0.0